**Conformers (calculated, gas phase, atoms numbered as in the SMILES, hydrogens last, ±0.1 kcal/mol)**

CS/C=N/CC(F)F

| conformer | shape | relative energy (kcal/mol) |
| --- | --- | --- |
| 1 | C1-S2-C3-N4 -1°; C3-N4-C5-C6 -119°; N4-C5-C6-F7 69° | 0.00 |
| 2 | C1-S2-C3-N4 1°; C3-N4-C5-C6 112°; N4-C5-C6-F7 57° | 1.76 |
| 3 | C1-S2-C3-N4 -177°; C3-N4-C5-C6 -117°; N4-C5-C6-F7 -173° | 3.15 |
| 4 | C1-S2-C3-N4 0°; C3-N4-C5-C6 -179°; N4-C5-C6-F7 -59° | 3.32 |

CS/C=N\CC(F)F

| conformer | shape | relative energy (kcal/mol) |
| --- | --- | --- |
| 1 | C1-S2-C3-N4 -177°; C3-N4-C5-C6 167°; N4-C5-C6-F7 -70° | 0.00 |
| 2 | C1-S2-C3-N4 180°; C3-N4-C5-C6 -173°; N4-C5-C6-F7 -172° | 0.02 |
| 3 | C1-S2-C3-N4 -177°; C3-N4-C5-C6 -90°; N4-C5-C6-F7 -68° | 1.73 |
| 4 | C1-S2-C3-N4 179°; C3-N4-C5-C6 180°; N4-C5-C6-F7 -60° | 1.89 |
| 5 | C1-S2-C3-N4 177°; C3-N4-C5-C6 111°; N4-C5-C6-F7 59° | 2.71 |

CS/C=N/CCC#N

| conformer | shape | relative energy (kcal/mol) |
| --- | --- | --- |
| 1 | C1-S2-C3-N4 1°; C3-N4-C5-C6 115°; N4-C5-C6-C7 -66° | 0.00 |
| 2 | C1-S2-C3-N4 0°; C3-N4-C5-C6 179°; N4-C5-C6-C7 -180° | 1.62 |
| 3 | C1-S2-C3-N4 173°; C3-N4-C5-C6 104°; N4-C5-C6-C7 -67° | 2.82 |
| 4 | C1-S2-C3-N4 -179°; C3-N4-C5-C6 180°; N4-C5-C6-C7 -180° | 4.90 |